## Isomers of C16H22O2 (computed, gas phase, 298.15 K, ±0.012 eV)

{"isomer": "C=C[C@@H](O/C=C\\C(C)(C)C)c1ccc(OC)cc1", "relative_enthalpy_ev": 0.050}
{"isomer": "C=C[C@@H](O/C=C/C(C)(C)C)c1ccc(OC)cc1", "relative_enthalpy_ev": 0.000}